Calculated reaction enthalpies from bond strengths (isolated molecules, 298.15 K, bond dissociation enthalpies in kcal/mol, from a machine-learned potential, ±0.5 kcal/mol)

CSCCCC(C)C + hydrogen chloride, Cl → CC(C)CCl + CCSC
Broken: C-C in CSCCCC(C)C 87.8, Cl-H in hydrogen chloride, Cl 103.0
Formed: C-Cl in CC(C)CCl 85.5, C-H in CCSC 100.4
ΔH = 190.8 - 185.9 = 4.9 kcal/mol

CSCCCC1CC1 + ammonia, N → CSCN + ethylcyclopropane, CCC1CC1
Broken: C-C in CSCCCC1CC1 81.6, N-H in ammonia, N 107.2
Formed: C-N in CSCN 79.5, C-H in ethylcyclopropane, CCC1CC1 101.4
ΔH = 188.8 - 180.9 = 7.9 kcal/mol

CSCCCC1CCC1 + hydrogen fluoride, F → fluoromethane, CF + SCCCC1CCC1
Broken: C-S in CSCCCC1CCC1 73.1, F-H in hydrogen fluoride, F 136.3
Formed: C-F in fluoromethane, CF 110.3, S-H in SCCCC1CCC1 86.8
ΔH = 209.4 - 197.1 = 12.3 kcal/mol

CSCCCC=O + methane, C → propanal, CCC=O + CCSC
Broken: C-C in CSCCCC=O 82.5, C-H in methane, C 104.7
Formed: C-C in propanal, CCC=O 83.5, C-H in CCSC 100.4
ΔH = 187.2 - 183.9 = 3.3 kcal/mol

CSCCCCF + methane, C → CCCCSC + fluoromethane, CF
Broken: C-C in CSCCCCF 92.1, C-H in methane, C 104.7
Formed: C-C in CCCCSC 89.3, C-H in fluoromethane, CF 101.0
ΔH = 196.8 - 190.3 = 6.5 kcal/mol

CSCCCP(C)(C)=O + hydrogen peroxide, OO → CSCO + CP(C)(=O)CCO
Broken: C-C in CSCCCP(C)(C)=O 81.6, O-O in hydrogen peroxide, OO 50.1
Formed: C-O in CSCO 88.1, C-O in CP(C)(=O)CCO 96.7
ΔH = 131.7 - 184.8 = -53.1 kcal/mol